**Geometry (calculated, isolated molecules, Å, at the energy minimum)**

CC(=O)[C@@H]1C[C@@H]1C(=O)[C@H]1CCC[C@@H](OC(F)(F)F)N1, C12H16F3NO3

35
CC(=O)[C@@H]1C[C@@H]1C(=O)[C@H]1CCC[C@@H](OC(F)(F)F)N1 C12H16F3NO3
C 1.705 0.863 -3.996
C 1.192 0.636 -2.603
O 1.453 -0.366 -1.970
C 0.306 1.707 -2.039
C 0.870 2.984 -1.482
C 0.276 1.965 -0.557
C 1.236 1.197 0.302
O 2.412 1.480 0.367
C 0.668 0.068 1.141
C 0.261 0.607 2.510
C -0.354 -0.513 3.339
C -1.517 -1.144 2.586
C -1.068 -1.609 1.220
O -2.245 -2.055 0.518
C -2.082 -3.118 -0.272
F -1.091 -2.956 -1.162
F -3.205 -3.326 -0.935
F -1.791 -4.233 0.412
N -0.488 -0.522 0.471
H 0.867 1.009 -4.678
H 2.305 0.018 -4.317
H 2.299 1.777 -4.017
H -0.638 1.795 -2.564
H 1.946 3.072 -1.423
H 0.327 3.897 -1.670
H -0.704 2.119 -0.130
H 1.491 -0.646 1.279
H -0.470 1.409 2.376
H 1.139 1.026 3.001
H 0.409 -1.270 3.541
H -0.693 -0.137 4.304
H -1.932 -1.993 3.128
H -2.314 -0.414 2.436
H -0.390 -2.468 1.319
H -0.181 -0.861 -0.435

Rotational constants (GHz): 0.506, 0.262, 0.194

CCC(=O)N(C)C[Si](C)(C)C, C8H19NOSi

30
CCC(=O)N(C)C[Si](C)(C)C C8H19NOSi
C 3.263 -1.856 1.609
C 2.789 -0.777 0.652
C 1.362 -0.353 0.955
O 0.712 -0.890 1.843
N 0.832 0.641 0.194
C 1.587 1.403 -0.778
C -0.498 1.146 0.543
Si -1.883 0.287 -0.415
C -3.506 1.042 0.121
C -1.847 -1.539 -0.057
C -1.625 0.572 -2.247
H 2.620 -2.731 1.551
H 3.232 -1.500 2.636
H 4.283 -2.152 1.371
H 3.441 0.097 0.705
H 2.842 -1.134 -0.379
H 2.354 0.793 -1.242
H 2.058 2.281 -0.327
H 0.913 1.743 -1.562
H -0.650 0.991 1.612
H -0.508 2.224 0.362
H -3.539 2.112 -0.087
H -4.341 0.577 -0.404
H -3.670 0.903 1.191
H -2.645 -2.057 -0.593
H -1.961 -1.729 1.010
H -0.895 -1.974 -0.360
H -1.603 1.635 -2.493
H -0.688 0.127 -2.586
H -2.431 0.116 -2.825

Rotational constants (GHz): 1.615, 0.528, 0.473